Reaction enthalpies from bond strengths (calculated, isolated molecules, 298.15 K, bond dissociation enthalpies in kJ/mol, ±2 kJ/mol)

C#CCC(CC=O)=NC + BrBr -> O=CBr + C#CCC(CBr)=NC
Broken: C-C in C#CCC(CC=O)=NC 302, Br-Br in BrBr 192
Formed: C-Br in O=CBr 283, C-Br in C#CCC(CBr)=NC 249
ΔH = 494 - 532 = -38 kJ/mol